Computed bond dissociation enthalpies (isolated molecules, 298.15 K, from a machine-learned potential, ±0.6 kcal/mol)

C=C(COC=COc1ccccc1)[Si](C)(C)C:

| bond | radicals formed | bond dissociation enthalpy (kcal/mol) |
| --- | --- | --- |
| C-H | C=C(COC=COc1cc[c]cc1)[Si](C)(C)C + hydrogen atom ([H]) | 113.6 |
| C-H | C=C(COC=COc1[c]cccc1)[Si](C)(C)C + hydrogen atom ([H]) | 113.2 |
| C-H | C=C(COC=COc1c[c]ccc1)[Si](C)(C)C + hydrogen atom ([H]) | 112.4 |
| C-H | C=C(COC=[C]Oc1ccccc1)[Si](C)(C)C + hydrogen atom ([H]) | 108.6 |
| C-H | C=C(CO[C]=COc1ccccc1)[Si](C)(C)C + hydrogen atom ([H]) | 108.2 |
| C-H | [CH]=C(COC=COc1ccccc1)[Si](C)(C)C + hydrogen atom ([H]) | 107.5 |
| C-H | [CH2][Si](C)(C)C(=C)COC=COc1ccccc1 + hydrogen atom ([H]) | 101.6 |
| C-Si | C=[C]COC=COc1ccccc1 + C[Si](C)C | 101.3 |
| C-O | C=C(C[O])[Si](C)(C)C + [CH]=COc1ccccc1 | 100.4 |
| C-C | C=[C][Si](C)(C)C + [CH2]OC=COc1ccccc1 | 92.1 |
| C-Si | C=C(COC=COc1ccccc1)[Si](C)C + methyl radical ([CH3]) | 91.7 |
| C-H | C=C([CH]OC=COc1ccccc1)[Si](C)(C)C + hydrogen atom ([H]) | 84.2 |
| C-O | [CH]=COCC(=C)[Si](C)(C)C + phenoxy radical ([O]c1ccccc1) | 77.4 |
| C-O | C=C(COC=C[O])[Si](C)(C)C + phenyl radical ([c]1ccccc1) | 70.9 |
| C-O | [CH2]C(=C)[Si](C)(C)C + [O]C=COc1ccccc1 | 44.5 |

C=C(COC=CSC)CC(C)=O:

| bond | radicals formed | bond dissociation enthalpy (kcal/mol) |
| --- | --- | --- |
| C-H | [CH]=C(COC=CSC)CC(C)=O + hydrogen atom ([H]) | 112.1 |
| C-H | C=C(CO[C]=CSC)CC(C)=O + hydrogen atom ([H]) | 107.3 |
| C-H | C=C(COC=[C]SC)CC(C)=O + hydrogen atom ([H]) | 103.4 |
| C-O | C=C(C[O])CC(C)=O + [CH]=CSC | 100.3 |
| C-C | C=[C]CC(C)=O + [CH2]OC=CSC | 99.4 |
| C-H | [CH2]C(=O)CC(=C)COC=CSC + hydrogen atom ([H]) | 96.8 |
| C-C | C=[C]COC=CSC + [CH2]C(C)=O | 95.7 |
| C-H | [CH2]SC=COCC(=C)CC(C)=O + hydrogen atom ([H]) | 93.7 |
| C-S | [CH]=COCC(=C)CC(C)=O + C[S] | 86.4 |
| C-H | C=C([CH]OC=CSC)CC(C)=O + hydrogen atom ([H]) | 85.6 |
| C-H | C=C([CH]C(C)=O)COC=CSC + hydrogen atom ([H]) | 85.6 |
| C-C | C=C(C[C]=O)COC=CSC + methyl radical ([CH3]) | 85.4 |
| C-C | [CH2]C(=C)COC=CSC + acetyl radical (C[C]=O) | 71.9 |
| C-S | C=C(COC=C[S])CC(C)=O + methyl radical ([CH3]) | 63.1 |
| C-O | [CH2]C(=C)CC(C)=O + CSC=C[O] | 43.0 |